Electron affinities of radicals, calculated (isolated molecules, 298.15 K, machine-learned potential, ±0.5 kcal/mol):

{"radical": "CC(=N[O])c1ccccc1", "anion": "CC(=N[O-])c1ccccc1", "electron_affinity_kcal_per_mol": 43.2}
{"radical": "CC(=N[O])c1ccco1", "anion": "CC(=N[O-])c1ccco1", "electron_affinity_kcal_per_mol": 42.1}
{"radical": "CC(=N[O])c1cccs1", "anion": "CC(=N[O-])c1cccs1", "electron_affinity_kcal_per_mol": 48.6}
{"radical": "[CH2]C(=O)CC(=NO)c1ccc(Cl)cc1", "anion": "[CH2-]C(=O)CC(=NO)c1ccc(Cl)cc1", "electron_affinity_kcal_per_mol": 52.1}
{"radical": "CC(=O)[CH]C(=NO)c1ccc(Cl)cc1", "anion": "CC(=O)[CH-]C(=NO)c1ccc(Cl)cc1", "electron_affinity_kcal_per_mol": 58.9}
{"radical": "CC(=O)CC(=N[O])c1ccc(Cl)cc1", "anion": "CC(=O)CC(=N[O-])c1ccc(Cl)cc1", "electron_affinity_kcal_per_mol": 58.2}
{"radical": "[CH2]C(=O)CC(Cc1ccc(Cl)cc1)=NO", "anion": "[CH2-]C(=O)CC(Cc1ccc(Cl)cc1)=NO", "electron_affinity_kcal_per_mol": 55.2}
{"radical": "CC(=O)[CH]C(Cc1ccc(Cl)cc1)=NO", "anion": "CC(=O)[CH-]C(Cc1ccc(Cl)cc1)=NO", "electron_affinity_kcal_per_mol": 58.6}
{"radical": "CC(=O)CC(Cc1ccc(Cl)cc1)=N[O]", "anion": "CC(=O)CC(Cc1ccc(Cl)cc1)=N[O-]", "electron_affinity_kcal_per_mol": 51.3}
{"radical": "CC(=O)[CH]C(S)=NO", "anion": "CC(=O)[CH-]C(S)=NO", "electron_affinity_kcal_per_mol": 52.1}
{"radical": "CC(=O)CC([S])=NO", "anion": "CC(=O)CC([S-])=NO", "electron_affinity_kcal_per_mol": 77.7}
{"radical": "[CH2]C(=O)CCC(=NO)OC(C)=O", "anion": "[CH2-]C(=O)CCC(=NO)OC(C)=O", "electron_affinity_kcal_per_mol": 52.5}
{"radical": "CC(=O)[CH]CC(=NO)OC(C)=O", "anion": "CC(=O)[CH-]CC(=NO)OC(C)=O", "electron_affinity_kcal_per_mol": 51.0}
{"radical": "CC(=O)CCC(=N[O])OC(C)=O", "anion": "CC(=O)CCC(=N[O-])OC(C)=O", "electron_affinity_kcal_per_mol": 48.7}
{"radical": "[CH2]C(=O)OC(CCC(C)=O)=NO", "anion": "[CH2-]C(=O)OC(CCC(C)=O)=NO", "electron_affinity_kcal_per_mol": 53.5}
{"radical": "[CH2]C(=O)CCC(Cc1ccccc1)=NO", "anion": "[CH2-]C(=O)CCC(Cc1ccccc1)=NO", "electron_affinity_kcal_per_mol": 52.3}
{"radical": "CC(=O)[CH]CC(Cc1ccccc1)=NO", "anion": "CC(=O)[CH-]CC(Cc1ccccc1)=NO", "electron_affinity_kcal_per_mol": 50.0}
{"radical": "CC(=O)CCC(Cc1ccccc1)=N[O]", "anion": "CC(=O)CCC(Cc1ccccc1)=N[O-]", "electron_affinity_kcal_per_mol": 44.0}
{"radical": "[CH2]C(=O)CCC=NO", "anion": "[CH2-]C(=O)CCC=NO", "electron_affinity_kcal_per_mol": 47.8}
{"radical": "CC(=O)[CH]CC=NO", "anion": "CC(=O)[CH-]CC=NO", "electron_affinity_kcal_per_mol": 47.0}
{"radical": "CC(=O)CCC=N[O]", "anion": "CC(=O)CCC=N[O-]", "electron_affinity_kcal_per_mol": 41.1}
{"radical": "[CH2]C(=O)NC(C)=NO", "anion": "[CH2-]C(=O)NC(C)=NO", "electron_affinity_kcal_per_mol": 47.1}
{"radical": "CC(=O)[N]C(C)=NO", "anion": "CC(=O)[N-]C(C)=NO", "electron_affinity_kcal_per_mol": 68.9}
{"radical": "CC(=O)NC(C)=N[O]", "anion": "CC(=O)NC(C)=N[O-]", "electron_affinity_kcal_per_mol": 51.1}
{"radical": "[CH2]C(=O)NC(C[SiH3])=NO", "anion": "[CH2-]C(=O)NC(C[SiH3])=NO", "electron_affinity_kcal_per_mol": 49.9}
{"radical": "CC(=O)NC(C[SiH3])=N[O]", "anion": "CC(=O)NC(C[SiH3])=N[O-]", "electron_affinity_kcal_per_mol": 56.2}
{"radical": "[CH2]C(=O)NCC=NO", "anion": "[CH2-]C(=O)NCC=NO", "electron_affinity_kcal_per_mol": 40.1}
{"radical": "CC(=O)[N]CC=NO", "anion": "CC(=O)[N-]CC=NO", "electron_affinity_kcal_per_mol": 75.8}
{"radical": "CC(=O)NCC=N[O]", "anion": "CC(=O)NCC=N[O-]", "electron_affinity_kcal_per_mol": 49.4}